**Geometry of C=C(/C=C\Cl)C(C)=O, C6H7ClO, computed (isolated molecules, Å, at the energy minimum)**

Rotational constants (GHz): 4.017, 0.868, 0.741

15
C6H7ClO
C 0.160 -0.122 0.142
C 0.168 -0.115 1.607
H -0.891 -0.914 -2.444
H -0.844 0.844 -2.362
C 1.092 0.348 2.451
H 0.951 0.309 3.519
H 2.244 -0.232 -0.221
C -1.343 -0.043 -1.972
H 1.163 -0.197 -1.713
O -2.195 -0.174 0.236
H -2.399 -0.006 -2.218
C -1.209 -0.116 -0.472
H -0.734 -0.492 2.071
C 1.251 -0.182 -0.637
Cl 2.585 1.092 2.012